Calculated proton affinities (gas phase, 298.15 K, ±0.5 kcal/mol):

ON1CCN(S)CC1

| ion formed | atom | proton affinity (kcal/mol) |
| --- | --- | --- |
| ON1CC[NH+](S)CC1 | N | 214.1 |
| O[NH+]1CCN(S)CC1 | N | 213.6 |
| ON1CCN([SH2+])CC1 | S | 189.1 |

CC(C=O)CCO

| ion formed | atom | proton affinity (kcal/mol) |
| --- | --- | --- |
| CC(C=[OH+])CCO | O | 208.9 |

C1OCC2SCCC2O1

| ion formed | atom | proton affinity (kcal/mol) |
| --- | --- | --- |
| C1OCC2[SH+]CCC2O1 | S | 206.7 |
| C1OC2CCSC2C[OH+]1 | O | 198.3 |
| C1OCC2SCCC2[OH+]1 | O | 197.1 |